Vibrations (computed, isolated molecules, harmonic)

**CC(=O)c1ccc(C=O)s1, C7H6O2S**

Vibrational wavenumbers, cm⁻¹: 61, 98, 121, 130, 153, 201, 289, 321, 412, 467, 528, 566, 611, 621, 685, 711, 778, 819, 912, 944, 1003, 1046, 1055, 1086, 1232, 1252, 1297, 1345, 1397, 1415, 1477, 1486, 1494, 1564, 1735, 1743, 2948, 3049, 3122, 3169, 3210, 3228
Zero-point energy: 71.2 kcal/mol
Entropy at 298.15 K (vibrations below 60 cm^-1 counted as 60): 409.4 J/(mol K)
Rotational constants (GHz): 3.083, 0.705, 0.576

**CC(=O)c1ccc(N)s1, C6H7NOS**

Vibrational wavenumbers, cm⁻¹: 76, 106, 112, 151, 216, 274, 323, 345, 459, 488, 565, 581, 606, 618, 663, 708, 756, 788, 890, 936, 1037, 1046, 1084, 1097, 1259, 1302, 1324, 1396, 1406, 1478, 1487, 1512, 1590, 1662, 1714, 3049, 3122, 3166, 3208, 3223, 3567, 3671
Zero-point energy: 75.9 kcal/mol
Entropy at 298.15 K (vibrations below 60 cm^-1 counted as 60): 395.2 J/(mol K)
Rotational constants (GHz): 3.487, 0.943, 0.746

**CC(C)(C)c1ccc(C#N)s1, C9H11NS**

Vibrational wavenumbers, cm⁻¹: 25, 78, 117, 174, 215, 243, 280, 307, 310, 318, 322, 384, 432, 483, 484, 516, 561, 607, 621, 705, 760, 825, 838, 907, 948, 958, 967, 1027, 1056, 1064, 1095, 1179, 1230, 1247, 1265, 1295, 1358, 1403, 1403, 1432, 1487, 1489, 1493, 1499, 1510, 1511, 1528, 1573, 2273, 3030, 3031, 3036, 3108, 3111, 3114, 3115, 3117, 3118, 3224, 3238
Zero-point energy: 111.6 kcal/mol
Entropy at 298.15 K (vibrations below 60 cm^-1 counted as 60): 433.6 J/(mol K)
Rotational constants (GHz): 2.415, 0.566, 0.509